Vibrations, calculated (gas phase, harmonic)

FC(F)(F)CSSCc1ccncc1, C8H8F3NS2

Frequencies (harmonic, cm-1): 21, 29, 41, 69, 85, 125, 163, 196, 236, 302, 345, 357, 372, 384, 488, 522, 538, 541, 578, 646, 676, 685, 759, 770, 830, 844, 858, 878, 883, 897, 980, 1003, 1008, 1091, 1101, 1103, 1151, 1168, 1234, 1242, 1263, 1273, 1282, 1303, 1344, 1370, 1446, 1449, 1474, 1532, 1613, 1647, 3062, 3081, 3148, 3151, 3173, 3174, 3191, 3200
Zero-point energy: 96.3 kcal/mol
Entropy at 298.15 K (vibrations below 60 cm^-1 counted as 60): 492.9 J/(mol K)
Rotational constants (GHz): 0.925, 0.343, 0.293

FC(F)(F)OCSSCC1CC1, C6H9F3OS2

Frequencies (harmonic, cm-1): 21, 38, 45, 65, 78, 111, 163, 213, 222, 294, 327, 344, 409, 440, 490, 524, 600, 634, 664, 703, 733, 777, 814, 843, 845, 875, 942, 951, 1001, 1051, 1055, 1079, 1121, 1141, 1193, 1203, 1225, 1231, 1259, 1267, 1301, 1316, 1363, 1414, 1464, 1474, 1477, 1519, 3039, 3080, 3106, 3146, 3156, 3168, 3169, 3234, 3250
Zero-point energy: 95.3 kcal/mol
Entropy at 298.15 K (vibrations below 60 cm^-1 counted as 60): 485.1 J/(mol K)
Rotational constants (GHz): 0.962, 0.488, 0.382